Enthalpies of homolysis of CC(=O)CC=Cc1cccc(C(=O)O)c1 (calculated, gas phase, 298.15 K, machine-learned potential, ±0.6 kcal/mol)

bond,radicals formed,enthalpy of homolysis (kcal/mol)
C-C,[CH3] (methyl radical) + O=[C]CC=Cc1cccc(C(=O)O)c1,84.6
C-C,C[C]=O (acetyl radical) + [CH2]C=Cc1cccc(C(=O)O)c1,64.3
C-C,[CH2]C(C)=O + [CH]=Cc1cccc(C(=O)O)c1,95.2
C-C,[CH]=CCC(C)=O + O=C(O)c1c[c]ccc1,117.2
C-C,CC(=O)CC=Cc1c[c]ccc1 + O=[C]O,107.0
C-O,CC(=O)CC=Cc1cccc([C]=O)c1 + [OH] (hydroxyl radical),109.5
C-H,[CH2]C(=O)CC=Cc1cccc(C(=O)O)c1 + [H] (hydrogen atom),96.6
C-H,CC(=O)[CH]C=Cc1cccc(C(=O)O)c1 + [H] (hydrogen atom),76.8
C-H,CC(=O)C[C]=Cc1cccc(C(=O)O)c1 + [H] (hydrogen atom),108.7
C-H,CC(=O)CC=[C]c1cccc(C(=O)O)c1 + [H] (hydrogen atom),104.8
C-H,CC(=O)CC=Cc1[c]ccc(C(=O)O)c1 + [H] (hydrogen atom),112.6
C-H,CC(=O)CC=Cc1c[c]cc(C(=O)O)c1 + [H] (hydrogen atom),113.0
C-H,CC(=O)CC=Cc1cc[c]c(C(=O)O)c1 + [H] (hydrogen atom),114.2
O-H,CC(=O)CC=Cc1cccc(C([O])=O)c1 + [H] (hydrogen atom),109.4
C-H,CC(=O)CC=Cc1[c]c(C(=O)O)ccc1 + [H] (hydrogen atom),113.2